# Isomers of C13H12N4OS3, calculated (gas phase, 298.15 K, machine-learned potential, ±0.013 eV)

isomer: ΔH relative to the lowest isomer listed (eV)
O[C@@H](S[C@]1(C#Cc2nn[nH]n2)CSCS1)c1ccccc1: 0.000
O[C@@H](S[C@@]1(C#Cc2nn[nH]n2)CSCS1)c1ccccc1: 0.038